## Conformers, calculated (gas phase, atoms numbered as in the SMILES, hydrogens last, machine-learned potential, ±0.004 eV)

### O=C(CBr)Nc1cccc(-c2ccccc2)c1

conformer  shape                                                                      relative energy (eV)
1          O1-C2-C3-Br4 178°; O1-C2-N5-C6 0°; C2-N5-C6-C7 -173°; C9-C10-C11-C12 143°  0.000
2          O1-C2-C3-Br4 -179°; O1-C2-N5-C6 0°; C2-N5-C6-C7 -2°; C9-C10-C11-C12 38°    0.005

### OCCOC(=S)Cc1ccc(F)cc1

conformer  shape                                                                                     relative energy (eV)
1          H15-O1-C2-C3 -67°; O1-C2-C3-O4 60°; C2-C3-O4-C5 83°; C3-O4-C5-S6 10°; O4-C5-C7-C8 71°     0.000
2          H15-O1-C2-C3 70°; O1-C2-C3-O4 -60°; C2-C3-O4-C5 -84°; C3-O4-C5-S6 -8°; O4-C5-C7-C8 -75°   0.001
3          H15-O1-C2-C3 -56°; O1-C2-C3-O4 63°; C2-C3-O4-C5 -169°; C3-O4-C5-S6 -5°; O4-C5-C7-C8 -66°  0.006
4          H15-O1-C2-C3 -63°; O1-C2-C3-O4 63°; C2-C3-O4-C5 90°; C3-O4-C5-S6 -2°; O4-C5-C7-C8 -78°    0.068

### C#C[C@@H]1CC[C@@H](C#N)N(COC(=O)C[Si](C)(C)C)[C@@H]1F

conformer  shape                                                                                                                                                                                          relative energy (eV)
1          C6-N9-C10-O11 -89°; N9-C10-O11-C12 80°; C10-O11-C12-O13 -5°; O11-C12-C14-Si15 88°; C12-C14-Si15-C16 42°; C2 on C3 equatorial; C7 on C6 equatorial; C10 on N9 equatorial; F20 on C19 axial      0.000
2          C6-N9-C10-O11 -64°; N9-C10-O11-C12 -94°; C10-O11-C12-O13 0°; O11-C12-C14-Si15 -90°; C12-C14-Si15-C16 -60°                                                                                      0.079
3          C6-N9-C10-O11 -101°; N9-C10-O11-C12 75°; C10-O11-C12-O13 -2°; O11-C12-C14-Si15 82°; C12-C14-Si15-C16 -78°                                                                                      0.089
4          C6-N9-C10-O11 161°; N9-C10-O11-C12 -88°; C10-O11-C12-O13 -5°; O11-C12-C14-Si15 -104°; C12-C14-Si15-C16 -72°; C2 on C3 equatorial; C7 on C6 equatorial; C10 on N9 equatorial; F20 on C19 axial  0.091
5          C6-N9-C10-O11 77°; N9-C10-O11-C12 177°; C10-O11-C12-O13 -1°; O11-C12-C14-Si15 88°; C12-C14-Si15-C16 66°                                                                                        0.203

### N#C[C@@](O)(CC(F)F)c1ccco1

conformer  shape                                                                      relative energy (eV)
1          C2-C3-O4-H14 74°; C2-C3-C5-C6 -52°; C3-C5-C6-F7 -58°; C2-C3-C9-C10 118°    0.000
2          C2-C3-O4-H14 164°; C2-C3-C5-C6 172°; C3-C5-C6-F7 177°; C2-C3-C9-C10 108°   0.035
3          C2-C3-O4-H14 -60°; C2-C3-C5-C6 -179°; C3-C5-C6-F7 -76°; C2-C3-C9-C10 124°  0.054
4          C2-C3-O4-H14 -56°; C2-C3-C5-C6 -64°; C3-C5-C6-F7 -173°; C2-C3-C9-C10 129°  0.076
5          C2-C3-O4-H14 -67°; C2-C3-C5-C6 64°; C3-C5-C6-F7 -167°; C2-C3-C9-C10 148°   0.083

### COc1ccc(COC(=O)OCC(C)(C)C)cc1

conformer  shape                                                                                         relative energy (eV)
1          C1-O2-C3-C4 -180°; C5-C6-C7-O8 98°; C6-C7-O8-C9 -83°; C7-O8-C9-O10 -5°; O8-C9-O11-C12 179°    0.000
2          C1-O2-C3-C4 -1°; C5-C6-C7-O8 87°; C6-C7-O8-C9 86°; C7-O8-C9-O10 4°; O8-C9-O11-C12 -176°       0.016
3          C1-O2-C3-C4 -180°; C5-C6-C7-O8 90°; C6-C7-O8-C9 179°; C7-O8-C9-O10 0°; O8-C9-O11-C12 -180°    0.037
4          C1-O2-C3-C4 -179°; C5-C6-C7-O8 -67°; C6-C7-O8-C9 -178°; C7-O8-C9-O10 2°; O8-C9-O11-C12 -179°  0.039
5          C1-O2-C3-C4 1°; C5-C6-C7-O8 -104°; C6-C7-O8-C9 177°; C7-O8-C9-O10 -1°; O8-C9-O11-C12 -178°    0.049

### O=C(O)C/C=C/C(=O)Cc1ccncc1

conformer  shape                                                                                     relative energy (eV)
1          O1-C2-O3-H16 0°; O1-C2-C4-C5 -14°; C2-C4-C5-C6 -136°; C5-C6-C7-O8 175°; C6-C7-C9-C10 78°  0.000
2          O1-C2-O3-H16 0°; O1-C2-C4-C5 20°; C2-C4-C5-C6 136°; C5-C6-C7-O8 -174°; C6-C7-C9-C10 79°   0.005
3          O1-C2-O3-H16 0°; O1-C2-C4-C5 6°; C2-C4-C5-C6 130°; C5-C6-C7-O8 -5°; C6-C7-C9-C10 68°      0.050
4          O1-C2-O3-H16 0°; O1-C2-C4-C5 11°; C2-C4-C5-C6 130°; C5-C6-C7-O8 178°; C6-C7-C9-C10 -176°  0.051